Calculated conformers of NC[C@@H]1C(=O)N[C@H]1c1ccc(F)cc1 (gas phase, atoms numbered as in the SMILES, hydrogens last, from a machine-learned potential, ±0.4 kJ/mol):

{"conformer": "1", "shape": "H15-N1-C2-C3 -73°; N1-C2-C3-C4 45°; N6-C7-C8-C9 32°", "delta_e_kj_per_mol": 0.0}
{"conformer": "2", "shape": "H15-N1-C2-C3 -177°; N1-C2-C3-C4 165°; N6-C7-C8-C9 17°", "delta_e_kj_per_mol": 4.9}
{"conformer": "3", "shape": "H15-N1-C2-C3 -61°; N1-C2-C3-C4 42°; N6-C7-C8-C9 -153°", "delta_e_kj_per_mol": 6.9}